Enthalpies of isomers (computed, isolated molecules, 298.15 K, ±0.4 kcal/mol)

**C16H26N4O**

| isomer | enthalpy above the lowest of these (kcal/mol) |
| --- | --- |
| c1nnn(CO[C@H]2CCC[C@@H]3C[C@H]4CCC[C@@H]4CC[C@H]32)n1 | 0.0 |
| c1nnn(CO[C@H]2CCC[C@H]3C[C@H]4CCC[C@H]4CC[C@H]32)n1 | 0.7 |
| c1nnn(CO[C@H]2CCC[C@H]3C[C@H]4CCC[C@@H]4CC[C@@H]32)n1 | 2.6 |
| c1nnn(CO[C@H]2CCC[C@@H]3C[C@H]4CCC[C@@H]4CC[C@@H]32)n1 | 4.4 |

**C8H11NO2**

| isomer | enthalpy above the lowest of these (kcal/mol) |
| --- | --- |
| CO[C@](C)(O)c1ccncc1 | 0.0 |
| N#CCCC(=O)/C=C/CCO | 13.6 |
| CC#CCN(C)/C=C/C(=O)O | 31.1 |